Bond dissociation enthalpy by substituent (computed, isolated molecules, 298.15 K, ±2 kJ/mol)

| substituent | molecule | product | bond dissociation enthalpy (kJ/mol) |
| --- | --- | --- | --- |
| H | C#CCC(C)OC(C)=O | C#CC[C](C)OC(C)=O + [H] | 419 |
| acetyl | C#CCC(CC(C)=O)OC(C)=O | C#CC[C](CC(C)=O)OC(C)=O + [H] | 418 |
| dimethylamino | C#CCC(CN(C)C)OC(C)=O | C#CC[C](CN(C)C)OC(C)=O + [H] | 415 |
| chloromethyl | C#CCC(CCCl)OC(C)=O | C#CC[C](CCCl)OC(C)=O + [H] | 421 |
| cyanomethyl | C#CCC(CCC#N)OC(C)=O | C#CC[C](CCC#N)OC(C)=O + [H] | 416 |
| tert-butyl | C#CCC(CC(C)(C)C)OC(C)=O | C#CC[C](CC(C)(C)C)OC(C)=O + [H] | 414 |

| substituent | molecule | product | bond dissociation enthalpy (kJ/mol) |
| --- | --- | --- | --- |
| cyano | N#CCCC(Cl)CC(=O)O | N#C[CH]CC(Cl)CC(=O)O + [H] | 390 |
| H | CCC(Cl)CC(=O)O | [CH2]CC(Cl)CC(=O)O + [H] | 427 |
| benzyl | O=C(O)CC(Cl)CCCc1ccccc1 | O=C(O)CC(Cl)C[CH]Cc1ccccc1 + [H] | 415 |
| 2-oxopropyl | CC(=O)CCCC(Cl)CC(=O)O | CC(=O)C[CH]CC(Cl)CC(=O)O + [H] | 417 |
| 4-chlorophenyl | O=C(O)CC(Cl)CCc1ccc(Cl)cc1 | O=C(O)CC(Cl)C[CH]c1ccc(Cl)cc1 + [H] | 367 |
| trifluoromethyl | O=C(O)CC(Cl)CCC(F)(F)F | O=C(O)CC(Cl)C[CH]C(F)(F)F + [H] | 427 |
| acetyl | CC(=O)CCC(Cl)CC(=O)O | CC(=O)[CH]CC(Cl)CC(=O)O + [H] | 385 |
| formyl | O=CCCC(Cl)CC(=O)O | O=C[CH]CC(Cl)CC(=O)O + [H] | 380 |